Calculated reaction thermochemistry (gas phase, 298.15 K, ±0.7 kcal/mol)

reaction,ΔH (kcal/mol),Gibbs energy of reaction (kcal/mol)
O=C1OC(Cc2ccccc2)CC1C1CC1 + C ⇌ CC1CC(C2CC2)C(=O)O1 + Cc1ccccc1,4.0,0.1
O=C1OC(Cc2ccccc2)CC1C1CC1 + ClCl ⇌ O=C1OC(Cc2ccccc2)C(Cl)C1C1CC1 + Cl,-28.0,-27.2
O=C1OC(Cc2ccccc2)CC1C1CC1 + [H][H] ⇌ CCCC1CC(Cc2ccccc2)OC1=O,-36.0,-28.4
O=C1OC(Cc2ccccc2)CC1C1CC1 + O[N+](=O)[O-] ⇌ O=C1OC(Cc2cccc([N+](=O)[O-])c2)CC1C1CC1 + O,-29.8,-28.3
O=C1OC(Cc2ccccc2)CC1C1CC1 + O[N+](=O)[O-] ⇌ O=C1OC(Cc2ccc([N+](=O)[O-])cc2)CC1C1CC1 + O,-30.1,-28.4
O=C1OC(Cc2ccccc2)CC1C1CC1 + [H][H] ⇌ CC(C)C1CC(Cc2ccccc2)OC1=O,-38.1,-29.9
O=C1OC(Cc2ccccc2)CC1C1CC1 + ClCl ⇌ O=C1OC(Cc2ccc(Cl)cc2)CC1C1CC1 + Cl,-29.2,-28.5
O=C1OC(Cc2ccccc2)CC1C1CC1 + ClCl ⇌ O=C1OC(Cc2ccccc2)CC1C1CC1Cl + Cl,-28.7,-27.8
COC(=O)CC(C)(C)C(=O)OC + O ⇌ CO + COC(=O)C(C)(C)CC(=O)O,5.0,3.7
COC(=O)CC(C)(C)C(=O)OC + O ⇌ CO + COC(=O)CC(C)(C)C(=O)O,5.2,3.9
COC(=O)CC(C)(C)C(=O)OC + C ⇌ CCC(C)(C)C(=O)OC + COC=O,10.0,7.3
COC(=O)CC(C)(C)C(=O)OC + ClCl ⇌ COC(=O)CC(C)(CCl)C(=O)OC + Cl,-28.6,-28.1
COC(=O)CC(C)(C)C(=O)OC + ClCl ⇌ COC(=O)CC(C)(C)C(=O)OCCl + Cl,-28.7,-27.9
COC(=O)CC(C)(C)C(=O)OC + C ⇌ COC(=O)C(C)(C)C + COC(C)=O,2.8,-0.7
C=C(C)c1ccco1 + BrBr ⇌ CC(Br)(CBr)c1ccco1,-24.9,-13.4
C=C(C)c1ccco1 + Cl ⇌ CC(CCl)c1ccco1,-9.7,0.6
C=C(C)c1ccco1 + ClCl ⇌ C=C(C)c1ccc(Cl)o1 + Cl,-26.7,-26.3
C=C(C)c1ccco1 + O ⇌ CC(C)(O)c1ccco1,-8.9,2.5
C=C(C)c1ccco1 + Cl ⇌ CC(C)(Cl)c1ccco1,-12.1,-1.1
C=C(C)c1ccco1 + C=CC=C ⇌ CC1(c2ccco2)CC=CCC1,-36.1,-21.0
C=C(C)c1ccco1 + O[N+](=O)[O-] ⇌ C=C(C)c1occc1[N+](=O)[O-] + O,-23.5,-22.0
C=C(C)c1ccco1 + Br ⇌ CC(C)(Br)c1ccco1,-12.5,-1.4
CCOc1cnco1 + ClCl ⇌ CCOc1cnc(Cl)o1 + Cl,-25.6,-25.2
CCOc1cnco1 + O[N+](=O)[O-] ⇌ CCOc1cnc([N+](=O)[O-])o1 + O,-20.5,-19.3
CCOc1cnco1 + ClCl ⇌ ClCCOc1cnco1 + Cl,-26.1,-25.8
CCOc1cnco1 + ClCl ⇌ CCOc1ocnc1Cl + Cl,-24.2,-23.8
CCOc1cnco1 + O[N+](=O)[O-] ⇌ CCOc1ocnc1[N+](=O)[O-] + O,-23.9,-22.5
CCOc1cnco1 + C ⇌ CC + COc1cnco1,6.1,5.4
CCOc1cnco1 + ClCl ⇌ CC(Cl)Oc1cnco1 + Cl,-30.9,-30.0